Isomers of C3H2F3N5O (calculated, isolated molecules, 298.15 K, machine-learned potential, ±0.5 kcal/mol):

| isomer | enthalpy above the lowest of these (kcal/mol) |
| --- | --- |
| O=C(NC(F)(F)F)c1nn[nH]n1 | 0.0 |
| NC(=O)c1nnn(C(F)(F)F)n1 | 5.3 |